Geometry, calculated (isolated molecules, Å, at the energy minimum)

24
C7H11F3O3
H -0.67 1.33 1.13
F 0.74 -0.29 -4.94
C 0.96 -1.19 2.88
O -0.51 0.19 -3.25
H -1.62 -1.02 3.75
C -0.20 -0.67 -0.48
O 0.73 0.11 0.20
H 0.36 -1.21 -1.24
C -0.14 -0.28 2.44
H 0.12 1.49 -1.76
C 0.20 0.72 1.38
H -2.15 0.34 2.61
H -0.72 -1.36 0.19
H 1.00 1.38 1.72
F 1.71 0.18 -3.07
H -1.60 1.63 -2.29
C -0.79 0.95 -2.06
C -1.37 -0.32 2.96
H 1.81 -0.62 3.25
C 0.65 0.45 -3.85
O -1.23 0.10 -1.07
H 1.33 -1.78 2.03
F 0.77 1.74 -4.21
H 0.63 -1.87 3.66
SMILES: C=C(C)COCOCOC(F)(F)F

16
C7H4N2O2S
H 0.32 -3.11 -0.21
O -0.05 1.85 2.44
C 0.21 -2.04 -0.17
H -0.48 2.96 -2.64
H 0.33 -1.95 1.99
O 0.21 -0.06 3.44
C 0.06 -1.31 -1.34
H 0.06 -1.79 -2.31
C -0.08 0.07 -1.27
C 0.07 -0.03 1.14
C 0.21 -1.40 1.08
N -0.24 0.90 -2.36
N 0.08 0.63 2.44
C -0.35 2.13 -1.96
S -0.27 2.42 -0.25
C -0.08 0.73 -0.02
SMILES: O=[N+]([O-])c1cccc2ncsc12

43
C15H19N3O6
O 0.44 -2.53 -1.69
C 3.90 1.57 2.28
H 0.85 -0.58 -2.24
O -0.98 0.24 2.08
H -4.25 -0.31 -1.16
C 2.10 0.35 1.04
O -2.70 0.89 -1.67
H -3.11 -1.02 -2.33
H 1.66 2.91 0.15
H -1.27 -2.75 0.33
N -1.27 0.70 -1.55
H -0.54 -3.13 -3.38
C -1.12 0.00 -0.27
C -1.31 0.91 0.94
H -1.17 0.79 2.84
O 4.30 0.46 2.88
O 1.14 0.54 0.14
H 1.99 -1.38 -1.14
H -2.08 2.63 0.01
H -2.78 -3.12 -2.30
C -0.74 -2.54 -2.48
N 3.14 3.95 1.14
C 0.29 -0.60 -0.16
C -3.20 -0.42 -1.42
H -2.86 -0.81 0.66
C 2.82 1.59 1.37
C -1.76 2.16 0.93
H -0.98 -1.52 -2.79
C 2.48 2.83 0.84
C 4.15 3.79 2.00
C 0.93 -1.25 -1.39
C -1.87 -3.15 -1.69
H -2.98 -2.98 0.12
C -2.34 -0.99 -0.28
H 4.70 4.69 2.25
H -0.93 1.65 -1.47
H 3.72 -0.26 2.57
H -1.65 -4.21 -1.52
H -1.87 2.72 1.85
C -2.10 -2.50 -0.33
O 2.36 -0.72 1.55
N 4.56 2.68 2.59
H 0.33 -1.29 0.68
SMILES: C=C(O)[C@]12NOC[C@H]1CCCOC[C@H]2OC(=O)c1cncnc1O

43
C15H19N3O6
C -2.03 -0.85 0.77
C -0.32 1.73 1.05
H 0.19 1.46 1.97
C 0.53 3.37 -1.84
C 1.12 0.18 -0.46
H -3.52 -5.28 3.12
H 2.51 1.59 -1.36
O 2.61 1.41 1.06
C -2.37 -2.14 1.42
C 1.64 1.02 -1.68
H 2.00 2.10 0.75
H -0.42 4.55 -0.31
H 3.49 -0.80 1.93
N -4.12 -3.42 2.45
O 0.36 2.87 0.53
C -3.68 -2.32 1.85
C 2.74 -0.90 1.16
C 2.18 0.19 0.63
O 2.09 -1.30 -1.89
N -1.93 -4.33 2.24
H -1.36 1.97 1.27
H 1.52 3.80 -1.65
H -1.29 3.06 -0.71
H 0.12 -4.07 1.48
C 2.08 -0.11 -2.64
C -3.20 -4.37 2.62
O -0.25 -3.21 1.22
H 3.08 0.04 -3.04
H 2.49 -1.89 0.82
H 0.94 -1.87 -0.41
O -0.72 -0.60 0.81
H 1.09 2.08 -3.42
H -0.95 0.71 -0.75
C 0.68 1.97 -2.41
O -2.86 -0.11 0.29
C -0.29 3.50 -0.57
H -4.40 -1.52 1.68
H 1.36 -0.20 -3.46
H 0.06 4.01 -2.59
N 0.91 -1.13 -1.10
C -1.52 -3.22 1.64
C -0.27 0.56 0.08
H -0.29 1.50 -2.55
SMILES: C=C(O)[C@]12NOC[C@H]1CCCOC[C@@H]2OC(=O)c1cncnc1O